Deprotonation enthalpies of C=C(O)CP(C)C (calculated, isolated molecules, 298.15 K, ±0.4 kcal/mol)

ion formed: atom | deprotonation enthalpy (kcal/mol)
C=C([O-])CP(C)C: O | 350.5